Isomers, computed (gas phase, 298.15 K, ±1.2 kJ/mol):

C17H23N3O2S2

isomer                                                     enthalpy above the lowest of these (kJ/mol)
CC(C)(C)c1cc2c(nn1)[C@@H](NC(=O)[C@@]13CCS[C@H]1OCS3)CC2   59.9
CC(C)(C)c1cc2c(nn1)[C@@H](NC(=O)[C@]13CCS[C@@H]1OCS3)CC2   56.0
CC(C)(C)c1cc2c(nn1)[C@@H](NC(=O)[C@]13CCS[C@H]1OCS3)CC2    1.1
CC(C)(C)c1cc2c(nn1)[C@@H](NC(=O)[C@@]13CCS[C@@H]1OCS3)CC2  0.0

C10H14O2

isomer                          enthalpy above the lowest of these (kJ/mol)
O=C(O)[C@@H]1C=CCC[C@@H]1C1CC1  2.1
O=C(O)[C@@H]1C=CCC[C@H]1C1CC1   0.0